Geometry, computed (isolated molecules, Å, at the energy minimum):

O=C(O)c1nnc2nnc(/N=N/c3nnns3)nc2n1, C6HN11O2S:

21
C6HN11O2S
N -1.00 1.40 -5.11
C -0.65 0.41 -0.66
O 2.92 -0.96 4.02
N 0.33 0.39 0.19
N -1.24 -2.16 2.26
C 1.84 -1.74 4.15
N -0.52 1.34 -1.74
C 0.14 -0.50 1.19
C -0.72 1.76 -3.88
S -0.21 3.39 -3.77
C 0.81 -1.53 3.06
N -1.84 -0.29 -0.63
N -2.02 -1.12 0.34
N -0.41 3.53 -5.43
N -0.84 0.83 -2.83
C -1.02 -1.26 1.26
O 1.70 -2.53 5.03
H 2.80 -0.41 3.23
N -0.82 2.43 -5.96
N -0.33 -2.30 3.15
N 1.09 -0.65 2.14

Rotational constants (GHz): 1.095, 0.113, 0.105

O=C(O)c1nnc2nnc(/N=N\c3nnns3)nc2n1, C6HN11O2S:

21
C6HN11O2S
N 1.50 -0.69 0.03
S -3.62 -2.44 -0.39
N -2.23 0.30 -2.59
N -3.32 -0.68 1.30
N 1.72 2.06 0.54
C -3.20 -0.87 -0.87
N -0.12 2.47 -0.79
O 4.34 -0.33 2.19
C 2.41 -0.12 0.78
C 0.74 1.55 -0.24
N -3.13 -0.48 -2.24
N -0.39 -0.28 -1.26
C 3.46 -1.01 1.44
C 0.62 0.18 -0.50
N -3.09 -0.04 0.13
N 2.55 1.21 1.05
H 4.11 0.61 2.15
O 3.48 -2.19 1.29
C -1.18 0.66 -1.69
N -3.59 -1.93 1.21
N -1.07 2.03 -1.53

Rotational constants (GHz): 0.567, 0.201, 0.168

O=C(O)c1nncnc1CC(=O)[C@@]12CCC[C@H]1CCC2, C14H17N3O3:

37
C14H17N3O3
C -2.80 0.02 -1.06
N 2.20 2.69 0.37
C -2.22 -1.07 -0.16
N 3.85 2.88 -1.34
H -2.15 -3.14 -0.86
H -1.72 -1.69 2.37
H -2.20 2.07 -0.63
C -0.66 -2.68 0.72
O 0.10 0.29 -1.14
H 4.26 -0.12 -2.43
C 1.16 0.61 0.97
C 3.01 0.82 -0.78
H -3.82 -0.23 -1.37
H 3.11 4.44 -0.25
C 3.06 3.37 -0.40
C -2.77 1.28 -0.14
H 1.60 -0.30 1.38
H -1.51 1.69 1.62
O 2.55 -1.50 -0.41
C -1.47 -2.33 -0.57
C -2.07 0.87 1.18
C -1.24 -0.35 0.77
H -2.81 0.54 1.92
N 3.82 1.57 -1.52
H 0.40 -2.78 0.47
C -0.87 -1.50 1.71
H -0.98 -3.62 1.16
H -3.76 1.68 0.05
C 0.00 0.17 0.06
H -3.02 -1.38 0.51
O 3.89 -0.96 -2.10
C 2.16 1.38 0.19
H 0.78 1.22 1.78
H -0.81 -2.14 -1.41
H 0.00 -1.33 2.34
H -2.20 0.17 -1.95
C 3.11 -0.66 -1.07

Rotational constants (GHz): 0.615, 0.255, 0.213

O=C(O)c1nncs1, C3H2N2O2S:

10
C3H2N2O2S
C -0.07 -0.26 -0.07
H 2.09 -0.72 -0.65
O 1.72 -1.60 -0.85
C -1.17 1.63 0.74
H -1.84 2.39 1.11
O -0.31 -2.52 -0.71
C 0.42 -1.58 -0.57
S -1.69 0.05 0.35
N 0.11 1.86 0.56
N 0.74 0.75 0.09

Rotational constants (GHz): 3.784, 1.503, 1.076